# Electron affinities of radicals (computed, gas phase, 298.15 K, ±1.9 kJ/mol)

| radical | anion | electron affinity (kJ/mol) |
| --- | --- | --- |
| [NH]Cc1ccc(CN)s1 | [NH-]Cc1ccc(CN)s1 | 119.8 |
| [NH]Cc1ccc(S)s1 | [NH-]Cc1ccc(S)s1 | 130.5 |
| NCc1ccc([S])s1 | NCc1ccc([S-])s1 | 225.1 |
| [NH]c1ccc(C2CC2)s1 | [NH-]c1ccc(C2CC2)s1 | 137.6 |
| [NH]c1ccc(C=O)s1 | [NH-]c1ccc(C=O)s1 | 235.5 |
| [NH]c1ccc(CO)s1 | [NH-]c1ccc(CO)s1 | 166.6 |
| Nc1ccc(C[O])s1 | Nc1ccc(C[O-])s1 | 214.7 |
| [NH]c1ccc(S)s1 | [NH-]c1ccc(S)s1 | 172.0 |
| Nc1ccc([S])s1 | Nc1ccc([S-])s1 | 187.7 |
| [O]C(=O)c1ccc(O)s1 | O=C([O-])c1ccc(O)s1 | 361.8 |
| [O]c1ccc(C(=O)O)s1 | O=C(O)c1ccc([O-])s1 | 266.7 |